Bonds broken and formed, computed (isolated molecules, 298.15 K, bond dissociation enthalpies in kcal/mol, ±0.5 kcal/mol)

OB(O)c1ncsn1 + C (methane) -> CB(O)O + c1ncsn1: ΔH 5.8 kcal/mol
  broken: B-C in OB(O)c1ncsn1 120.3, C-H in C (methane) 104.7
  formed: B-C in CB(O)O 105.3, C-H in c1ncsn1 113.9